# Geometry (calculated, isolated molecules, Å, at the energy minimum)

## CC(=O)NCC(=O)NCCO, C6H12N2O3

23
CC(=O)NCC(=O)NCCO
H -2.964 -0.049 -0.057
H 1.691 1.163 0.052
C 0.668 0.644 -2.506
O 0.431 0.552 1.439
H 1.801 -0.620 -1.191
H -1.901 1.292 0.394
N -0.469 0.879 -1.631
C -0.308 -0.320 1.882
O 2.176 1.372 -0.755
H 0.432 -0.189 -3.165
H 0.993 -1.771 2.700
H -0.448 1.750 -1.128
H -2.037 -1.351 1.606
H 0.818 1.541 -3.103
H 2.778 0.281 -2.358
C -1.942 0.223 0.193
H -0.670 -1.923 3.302
N -1.555 -0.500 1.384
C -1.035 -0.160 -0.973
O -0.865 -1.330 -1.267
H 0.378 -0.605 3.864
C 1.919 0.343 -1.691
C 0.108 -1.222 3.010

Rotational constants (GHz): 1.583, 0.826, 0.642

## N[C@](O)(CC(F)F)[N+](=O)[O-], C3H6F2N2O3

16
N[C@](O)(CC(F)F)[N+](=O)[O-]
H 1.585 -0.259 -0.390
C -0.440 0.442 -0.074
H 0.686 1.449 1.266
N -0.259 1.127 1.130
F 1.391 -1.197 1.862
H -0.926 1.874 1.250
O -0.939 1.172 -2.312
C 0.582 -0.669 -0.282
H -0.407 -1.828 1.291
O -1.745 0.011 -0.152
H -1.976 -0.020 -1.091
O 0.672 2.199 -1.281
N -0.220 1.379 -1.343
C 0.580 -1.646 0.871
H 0.320 -1.204 -1.193
F 1.096 -2.830 0.449

Rotational constants (GHz): 2.330, 0.790, 0.755

## O=[N+]([O-])c1ccc(/C=N/CCF)cc1, C9H9FN2O2

23
O=[N+]([O-])c1ccc(/C=N/CCF)cc1
O 3.745 0.163 -3.695
C 2.169 -0.403 -2.110
C 0.562 -1.092 -0.489
O 3.124 -1.909 -3.570
H -3.684 -0.961 1.863
C 1.218 1.226 -0.660
H 2.687 1.668 -2.186
C 2.087 0.917 -1.699
C -3.503 0.051 2.219
H -1.927 -0.391 3.560
C 0.454 0.232 -0.052
C 1.422 -1.417 -1.524
C -2.071 0.216 2.664
N -1.177 -0.268 1.634
H -1.892 1.267 2.919
H 1.132 2.250 -0.322
H 1.523 -2.428 -1.883
N 3.082 -0.742 -3.209
H -4.190 0.293 3.029
C -0.462 0.597 1.039
F -3.762 0.922 1.171
H -0.037 -1.849 -0.007
H -0.497 1.658 1.308

Rotational constants (GHz): 2.280, 0.241, 0.233

## C#Cn1ccc(/C(O)=N/O)c1NS(=O)(=O)[C@H]1CC[C@@H](OC)N1, C12H16N4O5S

38
C#Cn1ccc(/C(O)=N/O)c1NS(=O)(=O)[C@H]1CC[C@@H](OC)N1
C 1.234 1.316 -0.251
N 1.173 -2.802 -0.512
C -1.404 3.512 1.647
O 0.603 -0.308 -2.202
S 0.001 0.293 -1.054
H -4.555 -1.183 0.636
O -1.222 1.023 -1.144
N 0.745 1.782 1.027
H -2.249 4.138 1.376
H -1.132 -0.776 0.536
C 1.852 3.598 0.006
O -0.336 3.885 0.802
H 1.733 4.628 -0.317
C 1.511 2.577 -1.079
H 2.871 3.449 0.367
C -2.432 -3.068 -0.202
C -0.065 -2.241 -0.278
H -1.664 2.463 1.508
H 1.134 1.286 1.811
H 1.192 3.504 2.116
C 0.869 3.229 1.106
H -1.149 3.686 2.698
C -1.006 -3.234 -0.404
H -0.776 -5.397 -0.925
H 1.866 -4.750 -1.056
H -4.112 -3.845 -0.412
H 2.108 0.670 -0.169
H 4.405 -1.219 -0.216
H 2.302 2.415 -1.804
C 3.449 -1.672 -0.292
O -3.196 -4.098 -0.589
N -0.221 -0.908 0.100
C 1.008 -4.150 -0.815
C -0.319 -4.440 -0.745
H 0.606 2.884 -1.601
N -2.888 -1.988 0.326
C 2.364 -2.180 -0.403
O -4.300 -2.078 0.405

Rotational constants (GHz): 0.412, 0.189, 0.144

## C#Cn1ccc(/C(O)=N\O)c1NS(=O)(=O)[C@H]1CC[C@@H](OC)N1, C12H16N4O5S

38
C#Cn1ccc(/C(O)=N\O)c1NS(=O)(=O)[C@H]1CC[C@@H](OC)N1
H -4.415 0.665 1.560
H 1.043 0.359 2.391
H -2.298 -4.720 -1.835
O -1.002 -0.870 -2.450
C -1.613 1.395 1.690
H 0.295 -0.786 0.652
C -2.430 -3.802 -1.320
H 1.424 2.283 0.897
H -1.857 3.177 2.214
C 1.091 0.617 -1.903
H 2.928 -1.735 1.638
N 2.491 0.518 -1.593
C 2.705 0.955 -0.245
N -0.485 1.442 2.297
H -4.844 -1.612 0.131
H 2.282 3.037 -0.449
O 0.099 0.161 2.422
C -3.934 -1.087 0.357
C -2.277 0.280 1.036
C 3.209 -1.132 0.779
H 3.093 -1.735 -0.123
C -1.709 -0.724 0.279
H 2.911 -0.362 -1.854
C -2.565 -2.743 -0.769
O 1.129 -1.975 -1.768
C 0.597 1.819 -1.090
H 4.249 -0.814 0.886
C 1.759 2.140 -0.127
O 2.343 -0.005 0.759
N -2.725 -1.571 -0.115
S 0.159 -0.932 -1.620
C -3.687 0.048 1.065
H 0.389 2.654 -1.753
N -0.392 -1.005 -0.064
H 0.931 0.726 -2.977
H 3.758 1.204 -0.097
O -2.328 2.544 1.658
H -0.324 1.589 -0.561

Rotational constants (GHz): 0.369, 0.279, 0.201